Calculated bond lengths and angles (gas phase, atoms numbered as in the SMILES, hydrogens last)

**N#C[C@H](Cc1ccc(C(F)(F)F)cc1)[C@H]1CO1**

bond: length (Å)
- N1#C2: 1.156
- C2-C3: 1.465
- C3-C4: 1.544
- C4-C5: 1.503
- C5:C6: 1.394
- C6:C7: 1.388
- C7:C8: 1.390
- C8-C9: 1.500
- C9-F10: 1.337
- C9-F11: 1.342
- C9-F12: 1.337
- C8:C13: 1.390
- C13:C14: 1.389
- C3-C15: 1.515
- C15-C16: 1.460
- C16-O17: 1.436
- C14:C5: 1.395
- O17-C15: 1.423

angle: value (degrees)
- N1-C2-C3: 179.5
- C2-C3-C4: 109.4
- C2-C3-C15: 111.7
- C4-C3-C15: 110.9
- C3-C4-C5: 111.9
- C4-C5-C6: 120.4
- C4-C5-C14: 120.7
- C6-C5-C14: 118.9
- C5-C6-C7: 120.8
- C6-C7-C8: 119.6
- C7-C8-C9: 119.8
- C7-C8-C13: 120.4
- C9-C8-C13: 119.9
- C8-C9-F10: 112.0

**COC(=O)C#Cc1nc(S(=O)(=O)CC#N)ns1**

bond: length (Å)
- C1-O2: 1.438
- O2-C3: 1.331
- C3=O4: 1.202
- C3-C5: 1.453
- C5#C6: 1.207
- C6-C7: 1.415
- C7:N8: 1.318
- N8:C9: 1.355
- C9-S10: 1.784
- S10=O11: 1.426
- S10=O12: 1.421
- S10-C13: 1.796
- C13-C14: 1.454
- C14#N15: 1.156
- C9:N16: 1.310
- N16:S17: 1.637
- S17:C7: 1.717

angle: value (degrees)
- C1-O2-C3: 114.0
- O2-C3-O4: 125.7
- O2-C3-C5: 111.1
- O4-C3-C5: 123.2
- C3-C5-C6: 177.2
- C5-C6-C7: 176.9
- C6-C7-N8: 125.3
- C6-C7-S17: 123.0
- N8-C7-S17: 111.7
- C7-N8-C9: 107.2
- N8-C9-S10: 118.2
- N8-C9-N16: 121.5
- S10-C9-N16: 120.3
- C9-S10-O11: 108.0

**OC(O)(CCl)CC1CC1**

bond: length (Å)
- O1-C2: 1.402
- C2-O3: 1.403
- C2-C4: 1.521
- C4-Cl5: 1.782
- C2-C6: 1.526
- C6-C7: 1.505
- C7-C8: 1.499
- C8-C9: 1.503
- C9-C7: 1.510

angle: value (degrees)
- O1-C2-O3: 111.2
- O1-C2-C4: 111.5
- O1-C2-C6: 106.3
- O3-C2-C4: 106.2
- O3-C2-C6: 111.9
- C4-C2-C6: 109.8
- C2-C4-Cl5: 111.5
- C2-C6-C7: 112.3
- C6-C7-C8: 119.3
- C6-C7-C9: 119.8
- C8-C7-C9: 60.0
- C7-C8-C9: 60.4
- C8-C9-C7: 59.7

**CS(=O)(=O)[C@H]1CN(CO)CCO1**

bond: length (Å)
- C1-S2: 1.762
- S2=O3: 1.432
- S2=O4: 1.435
- S2-C5: 1.798
- C5-C6: 1.519
- C6-N7: 1.457
- N7-C8: 1.448
- C8-O9: 1.403
- N7-C10: 1.459
- C10-C11: 1.511
- C11-O12: 1.427
- O12-C5: 1.403

angle: value (degrees)
- C1-S2-O3: 108.4
- C1-S2-O4: 109.1
- C1-S2-C5: 103.1
- O3-S2-O4: 120.1
- O3-S2-C5: 109.0
- O4-S2-C5: 105.8
- S2-C5-C6: 109.1
- S2-C5-O12: 107.6
- C6-C5-O12: 112.4
- C5-C6-N7: 107.7
- C6-N7-C8: 111.3
- C6-N7-C10: 109.5
- C8-N7-C10: 111.7
- N7-C8-O9: 111.0

**CSc1cc[nH]c1NS(=O)(=O)c1cccc(N(C)C)c1**

bond: length (Å)
- C1-S2: 1.811
- S2-C3: 1.746
- C3:C4: 1.429
- C4:C5: 1.370
- C5:N6: 1.375
- N6:C7: 1.358
- C7-N8: 1.401
- N8-S9: 1.658
- S9=O10: 1.422
- S9=O11: 1.429
- S9-C12: 1.758
- C12:C13: 1.390
- C13:C14: 1.390
- C14:C15: 1.388
- C15:C16: 1.408
- C16-N17: 1.381
- N17-C18: 1.451
- N17-C19: 1.448
- C16:C20: 1.404
- C7:C3: 1.380
- C20:C12: 1.389

angle: value (degrees)
- C1-S2-C3: 101.0
- S2-C3-C4: 129.3
- S2-C3-C7: 124.2
- C4-C3-C7: 106.4
- C3-C4-C5: 107.4
- C4-C5-N6: 108.1
- C5-N6-C7: 109.2
- N6-C7-N8: 121.9
- N6-C7-C3: 108.8
- N8-C7-C3: 129.2
- C7-N8-S9: 118.7
- N8-S9-O10: 105.8
- N8-S9-O11: 105.2
- N8-S9-C12: 105.2